Calculated bonds broken and formed (gas phase, 298.15 K, bond dissociation enthalpies in kcal/mol, ±0.5 kcal/mol):

CC(C)C(Br)CC(F)(F)F + Br (hydrogen bromide) → FC(F)(F)CC(Br)Br + CCC (propane)
Broken: C-C in CC(C)C(Br)CC(F)(F)F 87.3, Br-H in Br (hydrogen bromide) 87.2
Formed: C-Br in FC(F)(F)CC(Br)Br 63.2, C-H in CCC (propane) 98.4
ΔH = 174.5 - 161.6 = 12.9 kcal/mol